Conformers of O=C(OC[N+](=O)[O-])c1cccc(CO)c1 (computed, isolated molecules, atoms numbered as in the SMILES, hydrogens last, ±0.4 kJ/mol)

conformer: shape | energy above the lowest (kJ/mol)
1: O1-C2-O3-C4 6°; C2-O3-C4-N5 80°; O3-C4-N5-O6 -5°; O1-C2-C8-C9 -178°; C11-C12-C13-O14 52° | 0.0
2: O1-C2-O3-C4 -4°; C2-O3-C4-N5 -79°; O3-C4-N5-O6 -177°; O1-C2-C8-C9 -180°; C11-C12-C13-O14 46° | 0.2
3: O1-C2-O3-C4 5°; C2-O3-C4-N5 78°; O3-C4-N5-O6 -1°; O1-C2-C8-C9 1°; C11-C12-C13-O14 135° | 1.0
4: O1-C2-O3-C4 4°; C2-O3-C4-N5 79°; O3-C4-N5-O6 -2°; O1-C2-C8-C9 -179°; C11-C12-C13-O14 -9° | 2.0
5: O1-C2-O3-C4 4°; C2-O3-C4-N5 79°; O3-C4-N5-O6 -2°; O1-C2-C8-C9 2°; C11-C12-C13-O14 0° | 2.6